Enthalpies of isomers of C16H23BO3 (computed, gas phase, 298.15 K, machine-learned potential, ±1.3 kJ/mol):

| isomer | relative enthalpy (kJ/mol) |
| --- | --- |
| CC(C)c1ccccc1C(=O)[C@@H]1CCCC[C@H]1B(O)O | 9.3 |
| CC(C)c1ccccc1C(=O)[C@@H]1CCCC[C@@H]1B(O)O | 0.0 |